Calculated geometry and vibrations (isolated molecules, Å, at the energy minimum)

**C=C[C@H]1CO[C@H]2CO[C@@](O[C@H]3CCCO3)(C(=O)O)S[C@@H]12, C13H18O6S**

Vibrational wavenumbers, cm⁻¹: 16, 36, 68, 70, 95, 95, 109, 120, 137, 142, 167, 192, 212, 219, 276, 298, 333, 352, 354, 370, 414, 440, 457, 479, 550, 592, 611, 617, 654, 668, 680, 693, 737, 770, 794, 815, 857, 866, 888, 900, 926, 938, 943, 944, 972, 978, 991, 1001, 1004, 1023, 1045, 1058, 1060, 1065, 1099, 1116, 1138, 1144, 1153, 1175, 1204, 1205, 1208, 1224, 1235, 1260, 1264, 1269, 1303, 1312, 1322, 1329, 1335, 1347, 1355, 1362, 1389, 1393, 1401, 1407, 1412, 1419, 1470, 1486, 1490, 1504, 1525, 1534, 1693, 1827, 2952, 3036, 3046, 3063, 3067, 3074, 3082, 3083, 3096, 3106, 3109, 3133, 3137, 3142, 3144, 3153, 3238, 3769
Zero-point energy: 8.420 eV
Entropy at 298.15 K (vibrations below 60 cm^-1 counted as 60): 585.0 J/(mol K)
Rotational constants (GHz): 0.557, 0.222, 0.207

38
C=C[C@H]1CO[C@H]2CO[C@@](O[C@H]3CCCO3)(C(=O)O)S[C@@H]12
O -1.93 -1.27 2.77
H 0.90 0.89 -1.26
C -1.11 1.76 -1.20
C 1.86 -0.01 3.74
C -1.58 -1.60 1.52
H 0.24 1.54 -3.47
C -1.57 1.83 0.23
H 0.29 -1.42 4.31
H -2.32 -0.09 -3.28
H -0.22 -1.50 -3.57
O -2.22 1.57 -2.07
C -0.98 -0.39 0.78
C 0.23 -0.54 -3.83
O 0.14 0.14 1.43
H 2.66 0.10 4.46
C 1.23 -1.40 3.78
O 1.00 -1.79 2.41
H 1.49 -1.38 -5.30
H -2.45 2.45 0.29
C -1.80 0.87 -3.24
O -1.96 0.58 0.79
O -1.75 -2.68 1.03
H 1.90 -2.15 4.21
C 1.28 -0.71 1.57
H 2.38 1.13 1.92
C 2.33 0.11 2.29
H 1.55 -1.11 0.60
C -0.12 0.65 -1.57
H -2.32 -2.07 3.15
C 1.16 -0.49 -4.78
C -0.28 0.66 -3.10
H -0.77 2.26 0.84
S -0.61 -0.97 -0.92
H -0.62 2.72 -1.43
H 3.30 -0.37 2.15
H -2.04 1.45 -4.12
H 1.61 0.45 -5.07
H 1.10 0.75 3.94

**C=C[C@H]1CO[C@H]2CO[C@@](O[C@@H]3CCCO3)(C(=O)O)S[C@@H]12, C13H18O6S**

Vibrational wavenumbers, cm⁻¹: 25, 46, 65, 72, 85, 95, 106, 134, 140, 152, 178, 202, 209, 257, 275, 305, 326, 348, 353, 358, 418, 447, 472, 524, 597, 612, 620, 627, 665, 670, 678, 693, 738, 761, 774, 813, 849, 860, 869, 904, 926, 937, 945, 945, 971, 989, 998, 998, 1011, 1023, 1044, 1054, 1067, 1077, 1097, 1107, 1138, 1146, 1155, 1166, 1203, 1206, 1223, 1244, 1249, 1263, 1269, 1274, 1305, 1312, 1322, 1325, 1331, 1338, 1358, 1371, 1392, 1394, 1400, 1404, 1414, 1431, 1470, 1487, 1489, 1509, 1525, 1534, 1693, 1847, 2958, 3034, 3049, 3049, 3067, 3074, 3085, 3094, 3098, 3103, 3126, 3132, 3142, 3144, 3150, 3152, 3240, 3723
Zero-point energy: 8.438 eV
Entropy at 298.15 K (vibrations below 60 cm^-1 counted as 60): 581.7 J/(mol K)
Rotational constants (GHz): 0.640, 0.197, 0.196

38
C=C[C@H]1CO[C@H]2CO[C@@](O[C@@H]3CCCO3)(C(=O)O)S[C@@H]12
O -0.57 -0.73 1.08
H -0.11 -2.54 -1.82
H -2.19 0.19 -2.20
O 0.56 -3.01 -1.31
C 0.81 -2.29 -0.22
C 2.81 2.87 -1.09
H 1.30 2.79 -3.69
C -1.52 0.35 -1.36
H -1.30 2.43 -1.58
C 1.39 2.70 -1.51
C -1.69 -1.60 1.31
H -2.46 -1.39 0.57
S 1.44 0.28 -0.25
O -1.34 -2.93 1.18
C -1.76 -2.70 3.45
H 0.90 3.68 -1.52
O -0.80 -0.87 -1.22
C 0.08 -0.93 -0.14
C -2.11 -1.37 2.76
H -2.66 -3.31 3.58
H 0.17 2.26 0.27
H -3.17 -1.14 2.83
H 2.00 1.29 -3.05
C 3.36 4.05 -0.81
H -0.85 -4.45 2.46
H 2.79 4.97 -0.87
H 4.40 4.13 -0.52
O 1.61 -2.62 0.62
H -1.30 -2.56 4.43
H 0.20 -3.02 2.56
C 0.51 1.78 -0.65
C -0.64 1.54 -1.63
H -2.11 0.54 -0.46
H -1.55 -0.54 3.17
H 3.41 1.97 -1.03
C -0.83 -3.36 2.45
O -0.05 1.44 -2.91
C 1.24 2.06 -2.89

**C=C[C@H]1COC[C@H](C#N)[C@@H]1Cc1ccsn1, C12H14N2OS**

Vibrational wavenumbers, cm⁻¹: 19, 36, 55, 67, 78, 108, 140, 193, 204, 249, 284, 330, 335, 367, 380, 396, 460, 484, 500, 552, 618, 638, 663, 678, 719, 731, 762, 794, 850, 856, 885, 904, 920, 947, 951, 968, 978, 993, 1022, 1033, 1058, 1087, 1110, 1130, 1142, 1163, 1189, 1203, 1249, 1256, 1263, 1295, 1300, 1320, 1329, 1345, 1358, 1373, 1382, 1385, 1406, 1422, 1443, 1466, 1489, 1497, 1507, 1539, 1692, 2288, 2974, 2993, 3026, 3040, 3054, 3057, 3105, 3119, 3122, 3130, 3146, 3228, 3237, 3253
Zero-point energy: 6.591 eV
Entropy at 298.15 K (vibrations below 60 cm^-1 counted as 60): 516.6 J/(mol K)
Rotational constants (GHz): 0.762, 0.308, 0.272

30
C=C[C@H]1COC[C@H](C#N)[C@@H]1Cc1ccsn1
C -0.54 0.20 2.25
H 2.84 1.69 -1.18
H -1.75 -0.77 0.79
C 0.19 0.69 4.36
N -1.11 1.39 2.38
C 2.14 -0.44 0.29
C -0.17 0.26 -0.23
C 1.29 0.71 -0.03
H 0.25 -1.45 -1.47
H 0.66 0.65 5.33
C -0.31 -0.51 -1.55
H -0.27 1.22 -2.84
C -0.70 -0.54 0.96
H -3.26 -2.18 -2.37
H -2.41 0.05 -1.91
H -0.17 -1.49 1.02
O 1.66 0.64 -2.43
H 0.75 -1.18 3.40
C 0.22 -0.24 3.36
H -1.58 -2.90 -2.10
S -0.75 2.01 3.86
H 1.21 2.36 -1.39
C 1.79 1.43 -1.28
H 0.31 -0.27 -3.61
N 2.78 -1.36 0.57
C 0.31 0.30 -2.69
C -2.22 -2.03 -2.13
C -1.74 -0.81 -1.87
H -0.76 1.18 -0.31
H 1.33 1.39 0.82

**C=C[C@H]1COC[C@H]([C@H](O)[C@H]2CCC[C@@H](OCC)S2)C1, C15H26O3S**

Vibrational wavenumbers, cm⁻¹: 22, 28, 45, 55, 67, 83, 102, 124, 142, 152, 179, 201, 223, 238, 248, 260, 280, 283, 330, 339, 342, 380, 397, 405, 440, 443, 460, 473, 497, 516, 548, 637, 666, 695, 749, 782, 794, 805, 858, 888, 890, 896, 901, 931, 942, 950, 968, 969, 995, 1007, 1023, 1039, 1045, 1057, 1092, 1101, 1109, 1112, 1120, 1121, 1133, 1146, 1162, 1173, 1175, 1205, 1208, 1221, 1233, 1245, 1268, 1284, 1296, 1301, 1320, 1327, 1333, 1335, 1339, 1352, 1354, 1379, 1388, 1391, 1394, 1395, 1399, 1411, 1413, 1421, 1423, 1430, 1459, 1478, 1487, 1491, 1497, 1498, 1502, 1504, 1513, 1520, 1691, 2980, 2986, 2988, 3008, 3014, 3014, 3020, 3031, 3036, 3039, 3040, 3043, 3054, 3066, 3081, 3082, 3094, 3095, 3101, 3103, 3121, 3128, 3133, 3153, 3242, 3857
Zero-point energy: 10.815 eV
Entropy at 298.15 K (vibrations below 60 cm^-1 counted as 60): 611.9 J/(mol K)
Rotational constants (GHz): 0.486, 0.216, 0.164

45
C=C[C@H]1COC[C@H]([C@H](O)[C@H]2CCC[C@@H](OCC)S2)C1
H 2.93 -1.60 1.59
C -0.06 0.81 -3.29
C 0.87 1.87 -3.87
C -3.97 -1.84 2.01
C -1.73 2.63 -2.70
H -4.86 -1.71 1.39
H 1.02 -2.99 2.20
C -1.38 1.35 -2.81
H 3.78 -0.45 0.07
H 2.40 1.21 0.64
C 1.25 1.07 -1.16
H 2.97 1.56 -2.37
H 0.23 -0.75 4.13
O -2.13 -0.63 3.05
H 2.51 2.83 -1.23
H -1.20 -1.89 1.71
H -3.33 -2.57 1.52
H -0.50 -2.35 4.04
C 1.27 -2.13 2.83
C 2.12 2.07 -1.91
C -3.27 -0.51 2.20
H 1.48 -0.53 -2.57
H -2.09 0.59 -2.50
H 1.93 -2.51 3.62
C -0.00 -1.58 3.46
H 2.36 -0.28 2.62
O 3.14 -0.26 -0.62
H -2.97 -0.08 1.24
H 1.72 1.36 -4.37
H -0.27 0.09 -4.08
C -0.97 -1.08 2.41
C 2.03 0.42 -0.03
H -3.92 0.20 2.69
H 0.43 1.63 -0.71
H 0.90 -1.39 0.18
S -0.26 0.30 1.43
H -0.03 -0.61 -1.66
H -1.05 3.43 -2.95
C 2.03 -1.11 1.99
C 1.22 -0.56 0.82
H -2.71 2.90 -2.34
H 0.36 2.48 -4.61
O 1.37 2.76 -2.89
H -4.27 -2.24 2.97
C 0.67 0.07 -2.15